Conformers of COc1ccc(/C(=C/CCO)C2CC2)cc1, calculated (gas phase, atoms numbered as in the SMILES, hydrogens last, ±0.4 kJ/mol):

conformer	shape	relative energy (kJ/mol)
1	C1-O2-C3-C4 180°; C5-C6-C7-C8 33°; C7-C8-C9-C10 120°; C8-C9-C10-O11 -61°; C9-C10-O11-H27 53°	0.0
2	C1-O2-C3-C4 -1°; C5-C6-C7-C8 35°; C7-C8-C9-C10 120°; C8-C9-C10-O11 -61°; C9-C10-O11-H27 52°	0.1
3	C1-O2-C3-C4 180°; C5-C6-C7-C8 33°; C7-C8-C9-C10 125°; C8-C9-C10-O11 63°; C9-C10-O11-H27 -177°	5.6
4	C1-O2-C3-C4 -2°; C5-C6-C7-C8 36°; C7-C8-C9-C10 118°; C8-C9-C10-O11 177°; C9-C10-O11-H27 -179°	5.7